Conformers of CC[C@@H](O)/C=C\c1ccc(N)cc1 (calculated, isolated molecules, atoms numbered as in the SMILES, hydrogens last, ±0.1 kcal/mol)

conformer: shape | ΔE (kcal/mol)
1: C1-C2-C3-O4 59°; C2-C3-O4-H20 84°; C2-C3-C5-C6 149°; C5-C6-C7-C8 30°; C9-C10-N11-H25 -26° | 0.00
2: C1-C2-C3-O4 173°; C2-C3-O4-H20 175°; C2-C3-C5-C6 126°; C5-C6-C7-C8 -42°; C9-C10-N11-H25 157° | 0.01
3: C1-C2-C3-O4 59°; C2-C3-O4-H20 144°; C2-C3-C5-C6 146°; C5-C6-C7-C8 29°; C9-C10-N11-H25 -27° | 0.09
4: C1-C2-C3-O4 -64°; C2-C3-O4-H20 178°; C2-C3-C5-C6 111°; C5-C6-C7-C8 144°; C9-C10-N11-H25 -157° | 0.33
5: C1-C2-C3-O4 176°; C2-C3-O4-H20 -48°; C2-C3-C5-C6 141°; C5-C6-C7-C8 -144°; C9-C10-N11-H25 158° | 0.61